Computed geometry (gas phase, Å, at the energy minimum)

55
C20H31N3O
C 2.6243 0.1060 -0.1403
H -0.2204 -1.9426 2.4041
C -0.7517 -2.6277 1.7390
C -3.2005 -1.1865 1.1725
H -0.2861 0.4806 0.9428
H 1.0834 4.8172 2.8256
C -1.9087 1.3052 1.9881
C 0.2640 4.1228 2.7734
C 0.1033 2.9502 2.0778
H -3.8623 -0.3254 1.2419
H 2.9619 0.7124 -2.1363
H 0.7120 -1.3193 -4.0504
H 0.2869 1.0023 -4.8831
H -4.0127 -2.2459 2.8693
N -1.7887 3.3458 3.2651
H 2.7565 -2.0002 0.4182
H 1.7372 2.6582 -1.1976
H 0.2586 2.8835 -3.2295
H 3.4389 0.7462 0.1993
H -0.6356 -0.2219 -1.5044
C 1.1896 -0.4579 -3.5759
N -0.8798 4.3201 3.4643
H -1.1097 5.0829 4.0708
C -1.1987 2.4983 2.4191
N -1.9133 -0.7517 0.6510
C -1.3261 0.3686 1.2187
H -3.6356 -1.8726 0.4407
C 2.4510 -1.7853 -1.7389
H 3.2104 -1.8022 -2.5235
C 1.2239 1.7918 -1.6210
H 1.8744 2.3080 -3.5952
H -2.6556 -1.1903 3.2492
H -2.5300 -3.8357 1.7313
C -1.0237 -1.8997 0.4360
C 3.0829 -1.3507 -0.3902
H 1.8434 0.1298 0.6180
C -2.0730 -3.0714 2.3680
H 4.1693 -1.4120 -0.4434
H -1.5633 -2.5662 -0.2532
H -2.9330 1.2239 2.3233
H 2.1682 -0.3351 -4.0489
H -0.3805 -1.8749 -2.0691
C 0.9341 2.0358 -3.1061
H -0.6702 0.6415 -3.4694
C 2.0833 0.5477 -1.4953
C -3.0414 -1.8988 2.5139
O 0.1908 -1.5133 -0.1295
C 0.0580 -1.0623 -1.4738
C 1.4140 -0.7074 -2.0826
H 0.8158 2.4928 1.4147
H -1.8884 -3.5374 3.3356
H -0.1021 -3.4820 1.5462
H 0.2899 1.6794 -1.0631
H 2.0114 -2.7814 -1.6855
C 0.3537 0.8067 -3.8115
SMILES: C(=C\N1CCCC[C@@H]1OC[C@@]12CCCC[C@H]1CCC2)/c1cc[nH]n1

27
C8H13N5S
H -0.6600 -0.9197 2.9643
H 1.3580 -1.5115 -0.5364
N -0.8836 -0.4506 0.9721
C 1.3221 0.5052 0.2264
N -1.3702 2.2386 -1.0496
C 1.9154 -0.9031 0.1766
H -1.7217 -2.0104 2.0736
H -0.4387 1.5858 0.8239
H -0.9731 3.3208 -3.8726
H 0.3371 0.7089 2.1308
C 1.9533 -1.6454 1.5144
C -1.5919 -0.2473 -1.4089
H 1.1213 0.8303 -0.7955
N -1.1039 2.7460 -3.0584
N -1.1922 3.2579 -1.8501
H -1.9893 -0.8753 -2.1920
H 2.1063 -0.9654 2.3549
C 0.0613 0.6549 1.0785
H -1.7442 -1.8962 -0.1826
H 2.0572 1.2053 0.6310
H 2.9339 -0.8259 -0.2094
C -1.4146 -0.8646 -0.2174
S 0.5101 -2.6945 1.8301
C -1.3679 1.1197 -1.8289
N -1.2067 1.4301 -3.1192
H 2.7795 -2.3556 1.5263
C -0.7974 -1.4381 2.0182
SMILES: C(=C/N1CCCCSC1)/c1nn[nH]n1

27
C8H13N5S
N 3.6944 0.9010 -3.0675
H -0.2631 -0.4021 3.8869
H 0.7813 -2.5800 0.6699
H 3.3764 2.5861 -4.1639
C -0.4248 -0.4373 2.8102
H -2.0268 -0.1315 -0.9809
H -0.8297 1.4156 0.6212
N 2.9902 1.9122 -3.5270
H -2.4970 0.0783 2.7940
C -1.7419 -0.4236 0.0321
C -1.6808 0.8084 0.9348
N 1.7392 1.9702 -3.0863
C 0.5244 0.4978 -1.5549
H 1.4784 -1.1685 -0.7193
C -0.2715 -2.3146 0.7250
H -2.4882 -1.1299 0.3952
C 0.5555 -0.6045 -0.7736
H -2.5763 1.4099 0.7653
S -0.7857 -2.1789 2.4701
H -1.4154 1.4513 2.9525
H -0.3505 1.1188 -1.6649
H -0.8614 -3.1481 0.3348
H 0.5144 -0.1617 2.3295
C 1.6971 0.8983 -2.2964
C -1.5626 0.5059 2.4248
N -0.4671 -1.1118 -0.0324
N 2.8913 0.2384 -2.2793
SMILES: C(=C\N1CCCCSC1)/c1nn[nH]n1

45
C15H26N2O2
H 1.7768 1.4649 1.6508
N 0.1359 -2.3703 0.2235
C -1.3338 -1.8289 -1.5849
N -1.1893 -2.0132 -0.2012
H -0.9217 2.4678 -0.7251
C 1.8076 -0.5901 -2.2221
H 0.4009 -0.0847 0.1279
C -0.0666 -2.5478 1.6630
H 1.9045 -0.9857 -3.2359
H -2.1064 0.1981 0.9011
H -1.3241 3.2211 2.4557
C 0.4194 0.0216 -2.0211
H -2.5236 1.9213 1.0005
H -1.7401 1.0141 -1.2310
H -2.0563 -2.5922 2.5684
C 0.5687 3.2407 1.3953
H 2.6168 2.7992 0.8878
H 0.7218 -3.1802 2.0645
C -0.6585 -0.9719 -2.3638
O -0.8249 1.2803 1.9754
C 1.6618 2.2757 0.9288
H 1.9365 -1.4120 -1.5170
C 2.8633 0.4633 -1.9719
H -2.0649 -3.9385 -0.1249
C 0.3102 0.6856 -0.6358
H -2.1106 -2.4369 -2.0393
C -2.0843 -2.9854 0.4237
H 0.3406 -3.2886 -0.1834
O 2.7389 1.0007 -0.6727
H 1.3859 2.4589 -1.1980
H -0.9241 -1.0173 -3.4139
H 1.0245 4.0646 1.9484
H 0.3221 0.8305 -2.7596
H -0.0103 -1.5661 2.1304
H 3.8682 0.0487 -2.0334
C -1.7010 1.2077 0.8675
H 0.0672 3.6985 0.5432
H -1.4598 -4.1901 2.1253
C -1.4853 -3.1445 1.8258
C -1.0378 1.4080 -0.4925
H -3.1050 -2.6082 0.4270
H 0.0255 2.4743 3.3210
C -0.4367 2.5869 2.3403
H 2.7765 1.2684 -2.7154
C 1.4917 1.6513 -0.4523
SMILES: C(=C/N1CCCN1)/[C@@H]1CCO[C@@H]2CCCOCC[C@@H]12

35
C17H14N4
H 2.6526 -3.9103 3.4595
H -1.6086 -0.3120 -0.3185
C 2.1908 -1.0268 -1.0006
C -1.7918 3.0204 0.3911
H -0.8313 1.8440 2.6143
C -3.9683 1.9753 -3.5737
C -1.4030 1.6517 0.5368
C -2.9349 2.5365 -1.6641
N 0.8056 -0.5346 0.8857
H 3.0789 -0.5660 -1.4286
H 0.3879 0.2147 -1.0608
H -1.4768 3.7231 1.1515
C -2.5852 1.1771 -1.5181
C 1.6479 -1.6022 1.2269
H 0.9903 -2.0998 3.2246
H 1.6981 -1.5943 -1.7906
C 0.2442 0.2547 1.8661
C 1.6762 -2.3152 2.4179
C -2.5271 3.4612 -0.6726
H 1.7361 0.9782 -0.2245
N -3.6589 0.6533 -3.4707
H 0.6047 0.0382 2.8651
H -2.8089 4.4982 -0.7858
C 2.6098 -3.3449 2.5394
H 4.1872 -4.4635 1.6127
C -1.8255 0.7436 -0.4090
C 2.5010 -1.9178 0.1707
C 3.4162 -2.9452 0.2988
H 4.0799 -3.1936 -0.5185
C 1.2356 0.0240 -0.4083
N -3.6522 2.9363 -2.7372
N -2.9680 0.2544 -2.4432
C -0.6382 1.2661 1.7198
C 3.4749 -3.6596 1.4977
H -4.5389 2.2347 -4.4540
SMILES: C(=C/N1CCc2ccccc21)/c1ccc2ncnnc2c1

35
C17H14N4
C 1.4930 3.8229 -1.7641
C -0.2777 -3.5616 1.8228
H 1.9931 -2.0018 0.6449
H 1.8019 0.4218 0.3609
N 2.4309 5.6595 -2.7567
H -2.8294 -5.7671 1.6632
H -1.5927 1.7218 -0.8017
H 1.1000 -2.9745 3.3589
H -1.8995 3.8000 -2.0666
C 0.2038 4.2515 -2.1443
C 1.0972 -3.1514 2.2826
H -0.5169 -5.5641 2.5480
N 0.0206 -1.4262 1.0627
C 0.7846 0.6145 0.0463
C -2.2745 -4.8515 1.5220
N 0.0490 5.3998 -2.8353
C 0.5770 1.8498 -0.6943
C -2.8551 -3.7858 0.8436
C -0.1784 -0.2852 0.3419
H -3.8612 -3.8812 0.4600
C -0.7258 2.3038 -1.0810
H 1.8581 -3.8978 2.0658
H -2.6268 -1.7811 0.0966
H 2.6708 2.3325 -0.7707
H 1.7921 -1.0652 2.1317
C -0.9735 -4.7388 2.0181
N 2.5937 4.5544 -2.0875
H -1.1996 -0.1396 0.0194
C -0.9147 3.4593 -1.7817
C -0.8694 -2.4997 1.1363
C 1.6640 2.6231 -1.0395
H 1.1113 6.9605 -3.6525
C -2.1618 -2.5929 0.6368
C 1.1697 6.0337 -3.1003
C 1.3462 -1.8432 1.5137
SMILES: C(=C\N1CCc2ccccc21)/c1ccc2ncnnc2c1